## Calculated conformers (isolated molecules, atoms numbered as in the SMILES, hydrogens last, ±0.004 eV)

### C[C@H]1C(=O)N[C@H]1C=O

conformer: shape | energy above the lowest (eV)
- 1: N5-C6-C7-O8 -4° | 0.000
- 2: N5-C6-C7-O8 -160° | 0.012

### C[C@H]1C(=O)N[C@@H]1C=O

- 1: N5-C6-C7-O8 148° | 0.000
- 2: N5-C6-C7-O8 5° | 0.014

### CN[C@H]1[C@H]2C[C@H]2C[C@H](C)[C@H]1OC(F)(F)F

- 1: C1-N2-C3-C4 66°; C8-C10-O11-C12 -133°; C10-O11-C12-F13 63° | 0.000
- 2: C1-N2-C3-C4 146°; C8-C10-O11-C12 -133°; C10-O11-C12-F13 -177° | 0.094
- 3: C1-N2-C3-C4 151°; C8-C10-O11-C12 -108°; C10-O11-C12-F13 -61° | 0.165
- 4: C1-N2-C3-C4 59°; C8-C10-O11-C12 -141°; C10-O11-C12-F13 -177° | 0.173
- 5: C1-N2-C3-C4 66°; C8-C10-O11-C12 -110°; C10-O11-C12-F13 178° | 0.178